Vibrations (calculated, gas phase, harmonic):

NC(=O)c1ccc2cccc(Br)c2c1, C11H8BrNO:

Frequencies (harmonic, cm-1): 49, 72, 107, 133, 190, 212, 258, 291, 343, 357, 404, 411, 461, 512, 522, 543, 555, 594, 642, 668, 700, 756, 765, 804, 831, 860, 882, 919, 920, 987, 989, 1000, 1074, 1094, 1134, 1160, 1165, 1217, 1233, 1284, 1348, 1379, 1398, 1409, 1467, 1484, 1543, 1606, 1627, 1640, 1672, 1756, 3182, 3185, 3202, 3203, 3215, 3216, 3600, 3734
Zero-point energy: 430 kJ/mol
Entropy at 298.15 K (vibrations below 60 cm^-1 counted as 60): 453.9 J/(mol K)
Rotational constants (GHz): 0.735, 0.382, 0.253

NC(=O)c1ccc2cccc(C3CC3)c2c1, C14H13NO:

Frequencies (harmonic, cm-1): 50, 60, 73, 116, 123, 187, 195, 234, 310, 325, 336, 378, 420, 441, 474, 505, 520, 551, 552, 578, 611, 662, 701, 705, 759, 774, 795, 813, 831, 848, 864, 885, 916, 924, 932, 948, 989, 998, 1042, 1053, 1070, 1087, 1093, 1115, 1139, 1148, 1160, 1185, 1206, 1217, 1231, 1264, 1291, 1350, 1379, 1395, 1414, 1416, 1472, 1480, 1490, 1517, 1546, 1625, 1630, 1642, 1671, 1755, 3139, 3143, 3154, 3177, 3180, 3188, 3198, 3203, 3213, 3229, 3245, 3597, 3729
Zero-point energy: 621 kJ/mol
Entropy at 298.15 K (vibrations below 60 cm^-1 counted as 60): 480.1 J/(mol K)
Rotational constants (GHz): 0.812, 0.410, 0.278

NC(=O)c1ccc2cccc(C=O)c2c1, C12H9NO2:

Frequencies (harmonic, cm-1): 46, 64, 109, 135, 156, 219, 239, 277, 284, 320, 366, 407, 459, 466, 500, 515, 537, 560, 602, 644, 658, 700, 737, 759, 771, 813, 865, 882, 911, 935, 943, 994, 1005, 1019, 1074, 1087, 1094, 1148, 1162, 1190, 1234, 1244, 1304, 1361, 1386, 1404, 1413, 1442, 1478, 1496, 1548, 1621, 1630, 1640, 1673, 1742, 1752, 2928, 3173, 3181, 3183, 3208, 3217, 3238, 3611, 3746
Zero-point energy: 481 kJ/mol
Entropy at 298.15 K (vibrations below 60 cm^-1 counted as 60): 457.9 J/(mol K)
Rotational constants (GHz): 1.027, 0.462, 0.320